Isomers, calculated (isolated molecules, 298.15 K):

**C12H9N (±0.6 kcal/mol)**

| isomer | relative enthalpy (kcal/mol) |
| --- | --- |
| C#Cc1cc2cccc(C=C)c2[nH]1 | 0.0 |
| CC#Cc1cccc(/C=C/C#N)c1 | 3.4 |

**C10H14ClNS (±0.6 kcal/mol)**

| isomer | relative enthalpy (kcal/mol) |
| --- | --- |
| N#C[C@@H]1CCC[C@@H]2CCS[C@H](Cl)[C@@H]21 | 0.0 |
| CS[C@@H](CN)Cc1ccc(Cl)cc1 | 2.8 |
| CSC[C@@H](CN)c1ccc(Cl)cc1 | 4.3 |
| CN(C)CSCc1ccc(Cl)cc1 | 13.1 |

**C7H12O2 (±0.19 kcal/mol)**

| isomer | relative enthalpy (kcal/mol) |
| --- | --- |
| C[C@@H](C=O)/C=C/CCO | 0.0 |
| C[C@@H](C=O)/C=C\CCO | 0.3 |

**C2H4BrNO (±0.15 kcal/mol)**

| isomer | relative enthalpy (kcal/mol) |
| --- | --- |
| O/N=C/CBr | 0.0 |
| O/N=C\CBr | 1.0 |

**C7H8N2O3 (±0.2 kcal/mol)**

| isomer | relative enthalpy (kcal/mol) |
| --- | --- |
| CC(=O)CC(=O)O/N=C/CC#N | 0.0 |
| CC(=O)CC(=O)O/N=C\CC#N | 0.7 |

**C7H12FNO2 (±0.5 kcal/mol)**

| isomer | relative enthalpy (kcal/mol) |
| --- | --- |
| COC(=O)N1CCC(F)CC1 | 0.0 |
| COC(=O)[C@@H]1CC[C@@H](F)[C@H]1N | 5.7 |
| CC(=O)CCN(C=O)CCF | 11.1 |
| CN(C)C(=O)CCC(=O)CF | 13.6 |
| F[C@@H]1NCC[C@H]2OCOC[C@H]12 | 20.4 |
| C[C@@H]1NC[C@@H]2O[C@@H](F)OC[C@H]12 | 21.3 |
| C=C[C@@H](F)OC(=O)CN(C)C | 33.2 |
| COC(CC#N)(CCF)OC | 36.0 |
| CN(C)CC(=O)C(=O)CCF | 37.1 |
| CN(C[C@@H]1CO1)C(=O)CCF | 40.1 |
| CC(C)(C)CC(=O)O/N=C\F | 43.9 |
| C[C@@]1(C/C(F)=N/O)CCOC1 | 56.0 |